Computed reaction thermochemistry (gas phase, 298.15 K, machine-learned potential, ±0.7 kcal/mol):

reaction,type,reaction enthalpy (kcal/mol),Gibbs energy of reaction (kcal/mol)
OCc1cc(C(F)(F)F)no1 + chlorine (ClCl) → OC(Cl)c1cc(C(F)(F)F)no1 + hydrogen chloride (Cl),chlorination of a saturated carbon,-29.5,-28.6
OCc1cc(C(F)(F)F)no1 + methane (C) → methanol (CO) + Cc1cc(C(F)(F)F)no1,exchange of groups with methane,2.3,0.3
OCc1cc(C(F)(F)F)no1 + nitric acid (O[N+](=O)[O-]) → O=[N+]([O-])c1c(C(F)(F)F)noc1CO + water (O),nitration of the aromatic ring with nitric acid,-21.8,-19.4
OCc1cc(C(F)(F)F)no1 → O=Cc1cc(C(F)(F)F)no1 + hydrogen ([H][H]),loss of hydrogen from the alcohol,19.4,11.1
OCc1cc(C2CC2)on1 + chlorine (ClCl) → OCc1cc(C2(Cl)CC2)on1 + hydrogen chloride (Cl),chlorination of a saturated carbon,-24.8,-24.0
OCc1cc(C2CC2)on1 + chlorine (ClCl) → OC(Cl)c1cc(C2CC2)on1 + hydrogen chloride (Cl),chlorination of a saturated carbon,-31.4,-30.4
OCc1cc(C2CC2)on1 + hydrogen ([H][H]) → CC(C)c1cc(CO)no1,opening of the three-membered ring with hydrogen,-37.1,-29.0
OCc1cc(C2CC2)on1 + nitric acid (O[N+](=O)[O-]) → O=[N+]([O-])c1c(CO)noc1C1CC1 + water (O),nitration of the aromatic ring with nitric acid,-28.1,-25.6